# Reaction thermochemistry (calculated, isolated molecules, 298.15 K, machine-learned potential, ±0.7 kcal/mol)

reaction                                                                                        type                                           heat of reaction (kcal/mol)  Gibbs energy of reaction (kcal/mol)  log10 K
C=CCNC(=O)NCOC + chlorine, ClCl ⇌ C=CC(Cl)NC(=O)NCOC + hydrogen chloride, Cl                    chlorination of a saturated carbon             -31.2                        -30.1                                22.0
C=CCNC(=O)NCOC + methane, C ⇌ propene, C=CC + CNC(=O)NCOC                                       exchange of groups with methane                3.5                          1.2                                  -0.9
C=CCNC(=O)NCOC(C)=O + hydrogen chloride, Cl ⇌ CC(=O)OCNC(=O)NCC(C)Cl                            addition of hydrogen chloride to the C=C bond  -19.8                        -8.3                                 6.1
C=CCNC(=O)NCOC(C)=O + water, O ⇌ CC(=O)OCNC(=O)NCC(C)O                                          addition of water to the C=C bond              -15.5                        -3.0                                 2.2
C=CCNC(=O)NCS(C)(=O)=O + hydrogen bromide, Br ⇌ CS(=O)(=O)CNC(=O)NCCCBr                         addition of hydrogen bromide to the C=C bond   -18.8                        -6.4                                 4.7
C=CCNC(=O)NCS(C)(=O)=O + chlorine, ClCl ⇌ C=CCNC(=O)NCS(=O)(=O)CCl + hydrogen chloride, Cl      chlorination of a saturated carbon             -21.7                        -20.8                                15.2
C=CCNC(=O)NC[N+](=O)[O-] + hydrogen, [H][H] ⇌ CCCNC(=O)NC[N+](=O)[O-]                           hydrogenation of the C=C bond                  -30.6                        -22.7                                16.6
C=CCNC(=O)NC[N+](=O)[O-] + hydrogen chloride, Cl ⇌ O=C(NCCCCl)NC[N+](=O)[O-]                    addition of hydrogen chloride to the C=C bond  -15.1                        -4.5                                 3.3
CC(=O)CNC(=O)NCBr + hydrogen chloride, Cl ⇌ CC(=O)CNC(=O)NCCl + hydrogen bromide, Br            exchange of bromine for chlorine               2.3                          2.0                                  -1.5
CC(=O)CNC(=O)NCBr + methanol, CO ⇌ COC(C)(O)CNC(=O)NCBr                                         addition of methanol to the carbonyl group     -11.2                        3.8                                  -2.8
CC(=O)CNC(=O)NCC(C)(C)C + methanol, CO ⇌ COC(C)(O)CNC(=O)NCC(C)(C)C                             addition of methanol to the carbonyl group     -11.5                        3.2                                  -2.4
CC(=O)CNC(=O)NCC(C)(C)C + water, O ⇌ CC(=O)CNC(=O)O + CC(C)(C)CN                                hydrolysis of the C(=O)-N bond                 4.9                          2.9                                  -2.1
CC(=O)CNC(=O)NCC(F)(F)F + chlorine, ClCl ⇌ CC(=O)CNC(=O)NC(Cl)C(F)(F)F + hydrogen chloride, Cl  chlorination of a saturated carbon             -27.2                        -26.3                                19.3
CC(=O)CNC(=O)NCC(F)(F)F + methylamine, CN ⇌ CN=C(C)CNC(=O)NCC(F)(F)F + water, O                 imine formation with methylamine               -1.6                         -0.3                                 0.2
CC(=O)CNC(=O)NCC1CC1 + methanol, CO ⇌ COC(C)(O)CNC(=O)NCC1CC1                                   addition of methanol to the carbonyl group     -10.0                        5.0                                  -3.7
CC(=O)CNC(=O)NCC1CC1 + chlorine, ClCl ⇌ O=C(CCl)CNC(=O)NCC1CC1 + hydrogen chloride, Cl          chlorination of a saturated carbon             -24.2                        -22.9                                16.8